Bonds broken and formed (computed, gas phase, 298.15 K, bond dissociation enthalpies in kJ/mol, from a machine-learned potential, ±1.9 kJ/mol)

N#Cc1ccno1 + Br (hydrogen bromide) -> N#Cc1cc(Br)no1 + [H][H] (hydrogen); broken C-H in N#Cc1ccno1 494, Br-H in Br (hydrogen bromide) 365; formed C-Br in N#Cc1cc(Br)no1 347, H-H in [H][H] (hydrogen) 435; ΔH 859 - 782 = 77 kJ/mol